**Conformers, calculated (gas phase, atoms numbered as in the SMILES, hydrogens last, ±0.004 eV)**

C#CCCC(=O)/C=C(\O)CC#N:

conformer: shape | relative energy (eV)
- 1: C2-C3-C4-C5 -180°; C3-C4-C5-O6 1°; C4-C5-C7-C8 180°; C7-C8-O9-H19 0°; C7-C8-C10-C11 0°; hydrogen bond O9-H···O6 1.66 Å | 0.000
- 2: C2-C3-C4-C5 -66°; C3-C4-C5-O6 -52°; C4-C5-C7-C8 180°; C7-C8-O9-H19 0°; C7-C8-C10-C11 2°; hydrogen bond O9-H···O6 1.63 Å | 0.032
- 3: C2-C3-C4-C5 -66°; C3-C4-C5-O6 -77°; C4-C5-C7-C8 -178°; C7-C8-O9-H19 1°; C7-C8-C10-C11 -2°; hydrogen bond O9-H···O6 1.63 Å | 0.038
- 4: C2-C3-C4-C5 58°; C3-C4-C5-O6 -120°; C4-C5-C7-C8 -177°; C7-C8-O9-H19 -1°; C7-C8-C10-C11 1°; hydrogen bond O9-H···O6 1.64 Å | 0.058

CCOCC(=O)[C@]1(SC)CCCOC1:

- 1: C1-C2-O3-C4 -84°; C2-O3-C4-C5 -86°; O3-C4-C5-O6 142°; C4-C5-C7-S8 87°; C5-C7-S8-C9 74°; C5 on C7 equatorial; S8 on C7 axial | 0.000
- 2: C1-C2-O3-C4 -80°; C2-O3-C4-C5 -75°; O3-C4-C5-O6 -2°; C4-C5-C7-S8 -101°; C5-C7-S8-C9 56°; C5 on C7 axial; S8 on C7 equatorial | 0.014
- 3: C1-C2-O3-C4 -173°; C2-O3-C4-C5 96°; O3-C4-C5-O6 -156°; C4-C5-C7-S8 -85°; C5-C7-S8-C9 -70° | 0.120
- 4: C1-C2-O3-C4 178°; C2-O3-C4-C5 -72°; O3-C4-C5-O6 -18°; C4-C5-C7-S8 -83°; C5-C7-S8-C9 -69° | 0.128
- 5: C1-C2-O3-C4 78°; C2-O3-C4-C5 77°; O3-C4-C5-O6 -97°; C4-C5-C7-S8 80°; C5-C7-S8-C9 63° | 0.176

COC(=O)[C@H]1C[C@H]2O[C@H](C(C)(C)C)CCC[C@H]2N1:

- 1: C1-O2-C3-O4 1°; O2-C3-C5-C6 88°; O8-C9-C10-C11 176° | 0.000
- 2: C1-O2-C3-O4 4°; O2-C3-C5-C6 55°; O8-C9-C10-C11 -63° | 0.003
- 3: C1-O2-C3-O4 0°; O2-C3-C5-C6 -79°; O8-C9-C10-C11 60° | 0.065
- 4: C1-O2-C3-O4 -1°; O2-C3-C5-C6 -166°; O8-C9-C10-C11 -63° | 0.123

Nc1ccc(C[C@H](O)[C@@H](O)CCl)cc1:

- 1: H15-N1-C2-C3 27°; C4-C5-C6-C7 -76°; C5-C6-C7-O8 -57°; C6-C7-O8-H22 47°; C6-C7-C9-O10 68°; hydrogen bond O10-H···O8 2.12 Å | 0.000
- 2: H15-N1-C2-C3 -27°; C4-C5-C6-C7 -101°; C5-C6-C7-O8 -175°; C6-C7-O8-H22 -73°; C6-C7-C9-O10 65° | 0.006
- 3: H15-N1-C2-C3 -156°; C4-C5-C6-C7 -64°; C5-C6-C7-O8 74°; C6-C7-O8-H22 -170°; C6-C7-C9-O10 178°; hydrogen bond O8-H···O10 2.17 Å | 0.054
- 4: H15-N1-C2-C3 -156°; C4-C5-C6-C7 -81°; C5-C6-C7-O8 -59°; C6-C7-O8-H22 60°; C6-C7-C9-O10 180°; hydrogen bond O10-H···O8 2.18 Å | 0.055
- 5: H15-N1-C2-C3 -157°; C4-C5-C6-C7 -120°; C5-C6-C7-O8 -171°; C6-C7-O8-H22 -160°; C6-C7-C9-O10 163°; hydrogen bond O8-H···O10 2.07 Å | 0.076

C[Si](C)(CCN)c1cc(Cl)on1:

- 1: C1-Si2-C4-C5 154°; Si2-C4-C5-N6 55°; C4-C5-N6-H23 62°; C1-Si2-C7-C8 169° | 0.000
- 2: C1-Si2-C4-C5 -41°; Si2-C4-C5-N6 -53°; C4-C5-N6-H23 177°; C1-Si2-C7-C8 69° | 0.020
- 3: C1-Si2-C4-C5 81°; Si2-C4-C5-N6 -55°; C4-C5-N6-H23 -158°; C1-Si2-C7-C8 135° | 0.045
- 4: C1-Si2-C4-C5 -176°; Si2-C4-C5-N6 180°; C4-C5-N6-H23 63°; C1-Si2-C7-C8 77° | 0.061

FC(F)(F)OCC(=S)Oc1ccccc1:

- 1: F1-C2-O5-C6 64°; C2-O5-C6-C7 83°; O5-C6-C7-S8 -154°; C6-C7-O9-C10 -179°; C7-O9-C10-C11 -93° | 0.000
- 2: F1-C2-O5-C6 173°; C2-O5-C6-C7 -102°; O5-C6-C7-S8 -4°; C6-C7-O9-C10 178°; C7-O9-C10-C11 -96° | 0.030
- 3: F1-C2-O5-C6 177°; C2-O5-C6-C7 168°; O5-C6-C7-S8 136°; C6-C7-O9-C10 -179°; C7-O9-C10-C11 88° | 0.037
- 4: F1-C2-O5-C6 -59°; C2-O5-C6-C7 -162°; O5-C6-C7-S8 -126°; C6-C7-O9-C10 23°; C7-O9-C10-C11 65° | 0.212